Relaxed molecules, calculated positions (Å). Atoms in the order of the SMILES, hydrogens last

**C=C(C)[C@H]1C=C[C@H]([N+](=O)[O-])C=C1**

23
C=C(C)[C@H]1C=C[C@H]([N+](=O)[O-])C=C1
C -0.132 2.103 -2.440
C -0.048 1.565 -1.222
C 0.098 2.396 0.018
C -0.095 0.059 -1.031
C 1.190 -0.442 -0.441
C 1.278 -1.105 0.710
C 0.086 -1.426 1.549
N 0.040 -2.937 1.762
O 0.110 -3.338 2.914
O -0.064 -3.638 0.772
C -1.211 -0.998 0.946
C -1.284 -0.335 -0.206
H -0.237 1.487 -3.322
H -0.097 3.175 -2.580
H 0.127 3.455 -0.224
H 1.013 2.137 0.552
H -0.731 2.218 0.704
H -0.209 -0.384 -2.024
H 2.092 -0.222 -0.999
H 2.240 -1.433 1.085
H 0.197 -1.049 2.564
H -2.109 -1.247 1.498
H -2.253 -0.036 -0.586

**COC[C@@H]1CCC=C1C(F)F**

23
COC[C@@H]1CCC=C1C(F)F
C -0.863 -3.041 -0.407
O -0.548 -1.719 -0.779
C 0.462 -1.176 0.042
C 0.771 0.242 -0.409
C 1.762 0.918 0.558
C 0.895 1.721 1.546
C -0.381 1.928 0.777
C -0.438 1.143 -0.299
C -1.555 1.102 -1.282
F -1.073 1.379 -2.531
F -2.483 2.053 -0.997
H -1.638 -3.393 -1.081
H 0.012 -3.692 -0.493
H -1.231 -3.083 0.622
H 0.129 -1.169 1.090
H 1.368 -1.792 -0.021
H 1.153 0.202 -1.429
H 2.396 1.603 -0.003
H 2.413 0.197 1.054
H 0.701 1.168 2.469
H 1.362 2.662 1.835
H -1.160 2.611 1.076
H -2.055 0.138 -1.334

**O=C(O)[C@@H](NCCO)C(F)(F)F**

20
O=C(O)[C@@H](NCCO)C(F)(F)F
O -0.644 -0.630 1.905
C -1.097 0.063 1.034
O -1.924 1.092 1.253
C -0.800 -0.149 -0.450
N 0.379 -0.944 -0.673
C 1.632 -0.212 -0.788
C 2.094 0.533 0.448
O 1.196 1.618 0.660
C -1.980 -0.842 -1.126
F -1.784 -0.940 -2.438
F -3.123 -0.175 -0.941
F -2.156 -2.076 -0.644
H -2.081 1.122 2.206
H -0.701 0.828 -0.921
H 0.442 -1.644 0.056
H 2.404 -0.930 -1.067
H 1.538 0.497 -1.613
H 2.091 -0.140 1.309
H 3.111 0.901 0.290
H 1.402 2.029 1.500